Isomers (calculated, gas phase, 298.15 K)

C8H11NO3 (±0.2 kcal/mol):

isomer	ΔH relative to the lowest isomer listed (kcal/mol)
CO[C@@H]1C(=O)NC(=O)[C@H]1C1CC1	0.0
CO[C@@H]1C(=O)NC(=O)[C@@H]1C1CC1	1.2

C4H7ClO2 (±0.17 kcal/mol):

isomer	ΔH relative to the lowest isomer listed (kcal/mol)
COO/C=C/CCl	0.0
COO/C=C\CCl	0.9

C7H9NO3 (±0.5 kcal/mol):

isomer	ΔH relative to the lowest isomer listed (kcal/mol)
CC(=O)/C=C\[C@@H](C=O)C(N)=O	0.0
CC(=O)/C=C/C=N/CC(=O)O	7.3
COC(=O)/N=C/C=C/C(C)=O	13.2
NC(=O)/C=C\[C@@H](C=O)[C@H]1CO1	31.8
COC(=O)/N=C/C=C/[C@@H]1CO1	41.8

C11H12ClNO (±0.6 kcal/mol):

isomer	ΔH relative to the lowest isomer listed (kcal/mol)
N[C@@H]1CC[C@@H](c2ccc(Cl)cc2)C1=O	0.0
O=C1[C@@H](CCl)CC[C@@H]1c1ccncc1	1.6
CC[C@@H]1C(=O)N[C@H]1c1ccc(Cl)cc1	2.2
CC[C@@H]1NC(=O)[C@H]1c1ccc(Cl)cc1	2.3

C15H14O3 (±0.3 kcal/mol):

isomer	ΔH relative to the lowest isomer listed (kcal/mol)
COc1ccc([C@@H](C=O)/C=C/c2ccco2)cc1	0.0
COc1ccc([C@@H](C=O)/C=C\c2ccco2)cc1	1.1

C8H7FO3 (±0.5 kcal/mol):

isomer	ΔH relative to the lowest isomer listed (kcal/mol)
O=C1OC[C@@H](F)[C@@H]1c1ccco1	0.0
O=C1OC[C@@H](c2ccco2)[C@@H]1F	3.3

C10H11NO2 (±0.2 kcal/mol):

isomer	ΔH relative to the lowest isomer listed (kcal/mol)
CCc1cccc(/C=C/[N+](=O)[O-])c1	0.0
CCc1cccc(/C=C\[N+](=O)[O-])c1	5.4

C17H25N3O2S (±1 kcal/mol):

isomer	ΔH relative to the lowest isomer listed (kcal/mol)
C[C@@H]1COC[C@@H](N)[C@@]2(S)[C@H](NC(=O)c3ccccc3)CCN[C@@H]12	0.0
CC[C@@H]1COC[C@@H]1[C@@H](N)CO[C@@H]1SCC[C@H]2c3ncncc3[C@@H]12	46.2